## Computed geometry and vibrations (gas phase, Å, at the energy minimum)

### N#C[C@]12S[C@@H](CCC(N)=O)C[C@H]1CC[C@]2(CN)[N+](=O)[O-], C12H18N4O3S

Vibrational wavenumbers, cm⁻¹: 34, 37, 49, 54, 75, 96, 113, 125, 135, 151, 163, 192, 208, 217, 248, 277, 300, 331, 362, 376, 386, 392, 421, 434, 441, 479, 516, 524, 536, 552, 566, 590, 599, 630, 650, 700, 749, 754, 803, 806, 837, 870, 886, 893, 930, 948, 971, 987, 999, 1026, 1030, 1054, 1062, 1079, 1092, 1107, 1124, 1133, 1140, 1171, 1183, 1202, 1222, 1227, 1247, 1280, 1292, 1313, 1326, 1332, 1339, 1344, 1354, 1357, 1369, 1391, 1409, 1416, 1428, 1483, 1485, 1492, 1495, 1500, 1512, 1612, 1634, 1670, 1767, 2275, 3016, 3034, 3039, 3047, 3055, 3067, 3072, 3088, 3094, 3107, 3119, 3124, 3124, 3133, 3523, 3577, 3618, 3708
Zero-point energy: 813 kJ/mol
Entropy at 298.15 K (vibrations below 60 cm^-1 counted as 60): 603.8 J/(mol K)
Rotational constants (GHz): 0.653, 0.208, 0.194

38
N#C[C@]12S[C@@H](CCC(N)=O)C[C@H]1CC[C@]2(CN)[N+](=O)[O-]
N -0.026 3.312 1.033
H -0.574 0.240 3.463
C -0.210 0.948 0.211
C -0.229 -3.034 -0.243
O 0.631 4.264 1.412
H 1.539 0.589 2.265
O -1.230 3.322 0.837
C 0.716 1.986 0.886
H -1.167 1.820 2.971
H 2.612 1.342 0.184
H 2.576 3.364 -1.462
O -1.800 -3.853 -2.773
H -0.368 -1.540 2.025
H 0.550 -3.276 0.484
N -0.714 -1.967 -3.396
H 1.154 -2.802 -1.897
H -2.062 -1.590 1.527
H 1.598 2.110 -1.827
C -1.086 -1.161 1.294
H -2.145 0.727 1.174
C -0.849 -3.103 -2.659
H -1.393 -1.324 -0.829
H -0.055 -1.260 -3.120
C 2.030 2.270 0.178
C -0.977 1.401 -0.950
H -1.507 -1.678 -3.942
C -0.566 0.969 2.655
N -1.587 1.610 -1.912
C 0.849 1.432 2.305
N 1.785 2.828 -1.140
H -1.100 -3.650 -0.015
S 0.790 -0.473 -0.389
C -0.627 -1.578 -0.092
H 0.496 -4.431 -1.715
H 2.570 3.000 0.775
C 0.256 -3.371 -1.655
H 1.252 2.181 2.984
C -1.131 0.374 1.351

### N#C[C@]12SCC[C@]1(Br)C[C@H](S)[C@@]2(O)S(N)(=O)=O, C8H11BrN2O3S3

Vibrational wavenumbers, cm⁻¹: 56, 58, 95, 111, 117, 129, 151, 166, 174, 189, 235, 258, 274, 293, 314, 322, 339, 341, 355, 370, 440, 452, 457, 477, 490, 506, 521, 546, 569, 582, 638, 660, 677, 700, 785, 829, 865, 880, 912, 928, 962, 970, 974, 1009, 1040, 1077, 1086, 1091, 1122, 1157, 1164, 1180, 1202, 1216, 1240, 1271, 1286, 1318, 1341, 1343, 1391, 1420, 1483, 1491, 1503, 1588, 2270, 2694, 3050, 3082, 3092, 3111, 3137, 3144, 3155, 3527, 3599, 3645
Zero-point energy: 519 kJ/mol
Entropy at 298.15 K (vibrations below 60 cm^-1 counted as 60): 555.2 J/(mol K)
Rotational constants (GHz): 0.393, 0.289, 0.283

28
N#C[C@]12SCC[C@]1(Br)C[C@H](S)[C@@]2(O)S(N)(=O)=O
H -1.035 -1.019 -2.539
S 1.840 -2.110 -1.928
C -0.735 -1.229 1.340
H 2.843 0.592 2.140
H 1.839 1.961 2.105
H -3.256 0.801 1.932
C -2.660 1.126 1.084
H 2.164 -1.808 0.276
N 2.561 1.426 1.644
H -0.900 -2.015 -1.074
S 2.247 1.164 0.072
S -0.915 1.377 1.652
H -3.435 0.345 -0.800
Br -1.128 1.741 -1.637
C -0.367 0.001 0.606
O 1.667 2.354 -0.445
C -0.685 -1.036 -1.511
C -2.691 0.075 -0.055
H 2.954 -1.393 -2.130
O 3.414 0.592 -0.521
H -3.012 2.094 0.738
O 1.702 -1.191 0.870
H 1.036 0.122 -2.078
H -2.934 -0.907 0.346
C -1.291 0.055 -0.639
C 1.074 -0.240 0.066
N -1.115 -2.166 1.903
C 0.820 -0.712 -1.414

### N#C[C@]12SCC[C@]1(Br)C[C@@H](S)[C@]2(O)S(N)(=O)=O, C8H11BrN2O3S3

Vibrational wavenumbers, cm⁻¹: 49, 54, 100, 110, 121, 138, 159, 162, 174, 179, 207, 237, 242, 262, 285, 318, 329, 338, 372, 382, 410, 417, 448, 461, 470, 495, 498, 518, 535, 589, 627, 652, 673, 702, 730, 831, 849, 894, 909, 926, 963, 973, 989, 1005, 1033, 1066, 1070, 1085, 1122, 1162, 1170, 1193, 1207, 1210, 1246, 1288, 1300, 1307, 1333, 1347, 1396, 1416, 1486, 1490, 1502, 1579, 2270, 2694, 3057, 3073, 3087, 3102, 3132, 3146, 3148, 3547, 3673, 3726
Zero-point energy: 517 kJ/mol
Entropy at 298.15 K (vibrations below 60 cm^-1 counted as 60): 560.9 J/(mol K)
Rotational constants (GHz): 0.439, 0.302, 0.233

28
N#C[C@]12SCC[C@]1(Br)C[C@@H](S)[C@]2(O)S(N)(=O)=O
S 2.618 -0.401 -0.002
H -0.528 2.246 -0.761
C 0.929 -0.090 0.659
H 1.484 -0.538 2.423
C -2.585 -1.371 -0.896
O 0.814 -0.856 1.801
H 2.588 -1.824 -1.719
C -0.222 -0.456 -0.300
O 2.915 0.572 -1.001
H 1.507 1.973 0.250
H -2.225 0.560 -1.836
H -3.328 -1.737 -0.191
C -1.375 0.492 0.122
H -0.037 1.476 3.066
S 1.047 2.039 2.518
O 3.436 -0.554 1.161
Br -2.099 0.041 1.901
N 2.462 -1.855 -0.719
S -0.964 -2.105 -0.388
N 0.344 0.166 -2.794
C -2.490 0.171 -0.853
H -1.192 2.547 0.851
H -2.831 -1.721 -1.894
H -3.437 0.610 -0.548
C 0.737 1.472 0.834
H 2.954 -2.594 -0.241
C -0.659 1.827 0.239
C 0.136 -0.089 -1.684

### N#C[C@H]1[C@H](C(F)F)CCCO[C@H]1C(F)(F)F, C9H10F5NO

Vibrational wavenumbers, cm⁻¹: 33, 56, 78, 96, 122, 133, 139, 194, 210, 237, 275, 291, 311, 344, 377, 412, 421, 477, 508, 545, 547, 568, 590, 685, 720, 784, 823, 830, 881, 914, 940, 955, 997, 1018, 1070, 1097, 1110, 1143, 1152, 1174, 1190, 1206, 1214, 1230, 1258, 1272, 1321, 1331, 1338, 1353, 1366, 1386, 1400, 1402, 1417, 1420, 1436, 1439, 1488, 1504, 1517, 2294, 3017, 3040, 3043, 3052, 3063, 3075, 3089, 3102, 3106, 3122
Zero-point energy: 507 kJ/mol
Entropy at 298.15 K (vibrations below 60 cm^-1 counted as 60): 505.2 J/(mol K)
Rotational constants (GHz): 0.787, 0.381, 0.313

26
N#C[C@H]1[C@H](C(F)F)CCCO[C@H]1C(F)(F)F
H -2.448 0.491 -1.062
O -0.465 0.914 -1.424
C -0.924 0.209 1.413
H -2.010 2.192 -1.250
H 2.398 -0.627 2.075
F 1.176 0.234 3.382
F 1.235 -0.222 -3.216
C 0.295 -0.957 -2.642
C 0.576 0.115 1.110
C 2.293 -0.287 -0.580
H -1.034 0.352 2.487
F 0.755 -2.211 -2.528
N 3.381 0.024 -0.812
H -0.998 -1.025 -1.004
H -2.594 1.536 1.103
H -1.021 2.295 0.938
F -0.760 -0.986 -3.458
C 1.331 -0.514 2.262
C 0.931 -0.661 -0.180
H 0.970 1.127 1.008
C -0.122 -0.430 -1.274
C -1.588 1.391 0.706
C -1.704 1.250 -0.800
F 0.819 -1.748 2.533
H 0.939 -1.732 0.035
H -1.428 -0.730 1.179

### N#C[C@H]1[C@@H](C(F)F)CCCO[C@H]1C(F)(F)F, C9H10F5NO

Vibrational wavenumbers, cm⁻¹: 48, 60, 70, 96, 107, 124, 136, 186, 220, 233, 255, 266, 313, 359, 375, 397, 409, 445, 511, 541, 569, 573, 578, 666, 722, 752, 802, 853, 892, 899, 924, 976, 1035, 1045, 1074, 1093, 1118, 1133, 1146, 1164, 1186, 1195, 1217, 1225, 1264, 1291, 1301, 1318, 1325, 1334, 1358, 1386, 1389, 1400, 1410, 1420, 1435, 1450, 1497, 1504, 1520, 2296, 3028, 3038, 3041, 3046, 3052, 3085, 3089, 3106, 3109, 3121
Zero-point energy: 506 kJ/mol
Entropy at 298.15 K (vibrations below 60 cm^-1 counted as 60): 509.6 J/(mol K)
Rotational constants (GHz): 0.780, 0.381, 0.322

26
N#C[C@H]1[C@@H](C(F)F)CCCO[C@H]1C(F)(F)F
C -2.131 -1.633 0.923
H 1.683 -0.060 -1.133
H -1.826 -0.201 -2.439
H 1.793 1.693 -1.149
O -0.799 -1.241 -0.978
H -0.282 -0.943 -2.873
C -0.089 0.956 -1.864
C -0.799 -0.372 -2.106
C 0.750 0.936 0.544
F 1.609 1.338 2.697
F -2.530 -1.125 2.097
C -1.188 -0.660 0.229
N 1.790 -2.271 1.132
H -0.278 -0.121 2.111
F -1.568 -2.811 1.159
F 2.477 2.450 1.031
H 0.220 1.336 -2.839
F -3.218 -1.834 0.180
C 1.970 1.243 1.389
H 2.763 0.500 1.310
H -0.784 1.697 -1.463
H -1.776 0.251 0.083
C 1.125 0.859 -0.938
C 0.981 -1.447 1.116
C 0.039 -0.319 1.087
H 0.069 1.779 0.694

### N#C[C@H]1[C@H](/C=N\c2cccnc2)CCC[C@@H]1C(N)=O, C14H16N4O

Vibrational wavenumbers, cm⁻¹: 17, 23, 34, 39, 67, 92, 108, 125, 160, 196, 215, 272, 306, 312, 335, 361, 364, 382, 409, 453, 502, 513, 524, 535, 543, 577, 606, 629, 637, 684, 727, 763, 804, 835, 849, 856, 868, 905, 931, 946, 959, 969, 1000, 1005, 1016, 1039, 1058, 1069, 1098, 1105, 1111, 1133, 1136, 1149, 1158, 1207, 1227, 1231, 1260, 1262, 1270, 1283, 1319, 1338, 1355, 1360, 1373, 1376, 1386, 1392, 1419, 1433, 1450, 1490, 1496, 1506, 1508, 1614, 1628, 1634, 1713, 1768, 2287, 3021, 3031, 3034, 3045, 3048, 3062, 3084, 3088, 3090, 3098, 3162, 3179, 3199, 3212, 3594, 3731
Zero-point energy: 752 kJ/mol
Entropy at 298.15 K (vibrations below 60 cm^-1 counted as 60): 559.9 J/(mol K)
Rotational constants (GHz): 0.672, 0.234, 0.211

35
N#C[C@H]1[C@H](/C=N\c2cccnc2)CCC[C@@H]1C(N)=O
C -0.175 0.163 -2.161
N -1.520 -0.014 4.023
C 0.580 0.100 2.858
C -1.180 -2.012 -1.373
H -0.763 2.532 -3.055
H -0.348 -0.255 0.602
N -0.179 2.050 -3.712
C -1.525 1.320 4.072
H -2.379 1.776 4.556
C 0.571 1.489 2.926
C -0.705 -1.209 -2.575
H -0.419 -2.722 0.524
H 0.264 2.591 -4.435
C -0.066 -2.167 -0.346
H 1.379 2.060 2.491
H -0.987 0.753 -1.725
N 1.671 -0.592 2.286
C -0.508 2.106 3.543
N 1.688 2.398 -0.316
H -0.562 3.182 3.611
C 1.387 1.338 -0.671
H -0.479 -1.685 3.409
H 0.759 -2.740 -0.782
C -0.480 -0.602 3.432
H 1.779 -0.493 -1.582
H 2.465 -1.518 0.689
C 0.934 0.012 -1.104
O 1.314 0.377 -4.014
H 0.099 -1.738 -3.091
C 0.458 -0.805 0.113
H -1.527 -2.993 -1.697
H -2.033 -1.512 -0.906
C 1.597 -0.985 1.079
C 0.404 0.872 -3.376
H -1.514 -1.076 -3.294